Geometry of C=C(/C=C\CO)Oc1ccccc1, C11H12O2 (computed, gas phase, Å, at the energy minimum):

Rotational constants (GHz): 1.146, 0.704, 0.549

25
C=C(/C=C\CO)Oc1ccccc1
C -2.8903 0.4086 1.0796
H -1.7883 -1.3598 -1.6079
O 0.4789 -1.4355 -0.4930
C 0.7662 1.3395 -1.7309
H 3.3963 -2.0846 0.9483
H -1.6690 0.9361 2.7626
H -3.8385 -0.2750 -0.7238
C -0.5541 -0.1770 1.3158
C -1.7064 0.4356 1.8056
H 2.4801 2.1287 -0.6380
H 3.1818 0.2772 0.5742
C 2.3898 -2.2173 0.5837
H 0.3629 -0.1554 1.8853
C -0.6008 -0.8142 0.0810
C 1.7303 -1.1884 0.0431
H -0.6488 1.8181 -0.4917
H -3.7767 0.8898 1.4654
C -1.7841 -0.8566 -0.6518
C -2.9237 -0.2464 -0.1492
C 1.9087 1.2166 -0.7678
O -0.2235 2.2382 -1.2454
H 1.9330 -3.1931 0.6370
H 0.3372 0.3718 -1.9815
H 1.1357 1.7880 -2.6522
C 2.3034 0.1551 -0.0484